Calculated conformers (gas phase, atoms numbered as in the SMILES, hydrogens last, machine-learned potential, ±0.4 kJ/mol)

**CO[C@@H]1CCC[C@@H](C(F)(F)F)O1**

conformer: shape | energy above the lowest (kJ/mol)
- 1: C1-O2-C3-C4 -174°; C6-C7-C8-F9 -60°; O2 on C3 axial; C8 on C7 equatorial | 0.0
- 2: C1-O2-C3-C4 -173°; C6-C7-C8-F9 -177° | 15.4
- 3: C1-O2-C3-C4 -87°; C6-C7-C8-F9 -61°; O2 on C3 axial; C8 on C7 equatorial | 16.9
- 4: C1-O2-C3-C4 -173°; C6-C7-C8-F9 -177° | 25.5

**CO[C@@H]1CCC[C@H](C(F)(F)F)O1**

- 1: C1-O2-C3-C4 -175°; C6-C7-C8-F9 60°; O2 on C3 equatorial; C8 on C7 equatorial | 0.0
- 2: C1-O2-C3-C4 59°; C6-C7-C8-F9 -61°; O2 on C3 equatorial; C8 on C7 equatorial | 10.6
- 3: C1-O2-C3-C4 -175°; C6-C7-C8-F9 -180° | 11.5
- 4: C1-O2-C3-C4 -166°; C6-C7-C8-F9 -58° | 14.2
- 5: C1-O2-C3-C4 -89°; C6-C7-C8-F9 -59°; O2 on C3 equatorial; C8 on C7 equatorial | 18.6

**CO[C@@H]1CCC[C@@H](C)O1**

- 1: C1-O2-C3-C4 -175°; O2 on C3 axial; C8 on C7 equatorial | 0.0
- 2: C1-O2-C3-C4 -87°; O2 on C3 axial; C8 on C7 equatorial | 15.6
- 3: C1-O2-C3-C4 -172° | 15.7
- 4: C1-O2-C3-C4 -174°; O2 on C3 equatorial; C8 on C7 axial | 17.9
- 5: C1-O2-C3-C4 61°; O2 on C3 equatorial; C8 on C7 axial | 27.4

**CO[C@@H]1CCC[C@H](C)O1**

- 1: C1-O2-C3-C4 -175°; O2 on C3 equatorial; C8 on C7 equatorial | 0.0
- 2: C1-O2-C3-C4 61°; O2 on C3 equatorial; C8 on C7 equatorial | 10.0
- 3: C1-O2-C3-C4 -175° | 15.2
- 4: C1-O2-C3-C4 -87°; O2 on C3 equatorial; C8 on C7 equatorial | 16.8
- 5: C1-O2-C3-C4 -174° | 22.8

**CO[C@@H]1CCC[C@@H](C=O)O1**

- 1: C1-O2-C3-C4 -174°; C6-C7-C8-O9 -42°; O2 on C3 axial; C8 on C7 equatorial | 0.0
- 2: C1-O2-C3-C4 -173°; C6-C7-C8-O9 122°; O2 on C3 axial; C8 on C7 equatorial | 8.2
- 3: C1-O2-C3-C4 -172°; C6-C7-C8-O9 125°; O2 on C3 equatorial; C8 on C7 axial | 14.3
- 4: C1-O2-C3-C4 -82°; C6-C7-C8-O9 -44°; O2 on C3 axial; C8 on C7 equatorial | 14.8
- 5: C1-O2-C3-C4 -171°; C6-C7-C8-O9 -28° | 16.3

**CO[C@@H]1CCC[C@H](C=O)O1**

- 1: C1-O2-C3-C4 -174°; C6-C7-C8-O9 49°; O2 on C3 equatorial; C8 on C7 equatorial | 0.0
- 2: C1-O2-C3-C4 -176°; C6-C7-C8-O9 -123°; O2 on C3 equatorial; C8 on C7 equatorial | 9.1
- 3: C1-O2-C3-C4 58°; C6-C7-C8-O9 47°; O2 on C3 equatorial; C8 on C7 equatorial | 9.9
- 4: C1-O2-C3-C4 -173°; C6-C7-C8-O9 76° | 13.7
- 5: C1-O2-C3-C4 -85°; C6-C7-C8-O9 49°; O2 on C3 equatorial; C8 on C7 equatorial | 16.3